## Deprotonation enthalpies, calculated (gas phase, 298.15 K, from a machine-learned potential, ±0.019 eV)

### O=CCCCC(=O)O

| ion formed | atom | deprotonation enthalpy (eV) |
| --- | --- | --- |
| O=CCCCC(=O)[O-] | O | 14.775 |
| O=CCC[CH-]C(=O)O | C | 15.682 |

### O=CCCCCO

| ion formed | atom | deprotonation enthalpy (eV) |
| --- | --- | --- |
| O=C[CH-]CCCO | C | 15.218 |
| O=CCCCC[O-] | O | 15.986 |

### OB(O)CCBr

| ion formed | atom | deprotonation enthalpy (eV) |
| --- | --- | --- |
| [O-]B(O)CCBr | O | 15.152 |

### OB(O)CCF

| ion formed | atom | deprotonation enthalpy (eV) |
| --- | --- | --- |
| [O-]B(O)CCF | O | 15.304 |